Reaction enthalpies from bond strengths, calculated (isolated molecules, 298.15 K, bond dissociation enthalpies in kJ/mol, ±2 kJ/mol)

CC(=O)OC(CO)CCC(C)(C)C + hydrogen, [H][H] → CCC(CO)OC(C)=O + isobutane, CC(C)C: ΔH -37 kJ/mol
  broken: C-C in CC(=O)OC(CO)CCC(C)(C)C 361, H-H in hydrogen, [H][H] 435
  formed: C-H in CCC(CO)OC(C)=O 428, C-H in isobutane, CC(C)C 405